## Acidities, calculated (gas phase, 298.15 K, ±0.02 eV)

### CC(=O)CCCBr

| ion formed | atom | deprotonation enthalpy (eV) |
| --- | --- | --- |
| CC(=O)[CH-]CCBr | C | 15.490 |
| [CH2-]C(=O)CCCBr | C | 15.677 |

### CC(=O)CCCC#N

| ion formed | atom | deprotonation enthalpy (eV) |
| --- | --- | --- |
| CC(=O)[CH-]CCC#N | C | 15.458 |
| [CH2-]C(=O)CCCC#N | C | 15.552 |
| CC(=O)CC[CH-]C#N | C | 16.059 |